**Calculated torsional profiles (gas phase, the rest relaxed at each angle, atoms numbered as in the SMILES, hydrogens last, ±0.004 eV)**

COC(=O)N1C=CCC1:

O2-C3-N5-C6 angle (degrees): energy (eV)
0: 0.000
60: 0.194
120: 0.280
180: 0.004
240: 0.280
300: 0.194

Fc1ccc(-c2cccc(CCl)c2)cc1:

C9-C10-C11-Cl12 angle (degrees): energy (eV)
0: 0.055
60: 0.015
120: 0.007
180: 0.048
240: 0.007
300: 0.015

O=C1C[C@@H]([C@@H]2CO2)C(=O)N1:

C3-C4-C5-C6 angle (degrees): energy (eV)
0: 0.092
60: 0.072
120: 0.026
180: 0.125
240: 0.160
300: 0.133

O=C1[C@@H](C(F)F)CC[C@@H]1C1CCC1:

C2-C3-C4-F5 angle (degrees): energy (eV)
0: 0.239
60: 0.133
120: 0.256
180: 0.000
240: 0.125
300: 0.108

C=CC(=O)CC#CC:

C1-C2-C3-O4 angle (degrees): energy (eV)
0: 0.000
60: 0.146
120: 0.158
180: 0.001
240: 0.158
300: 0.146

S=CS:

S1-C2-S3-H5 angle (degrees): energy (eV)
0: 0.000
60: 0.348
120: 0.351
180: 0.051
240: 0.351
300: 0.348